**Conformers (calculated, gas phase, atoms numbered as in the SMILES, hydrogens last, from a machine-learned potential, ±0.1 kcal/mol)**

CC(=O)C[C@H](CCc1ccccc1)OC(C)=O

| conformer | shape | energy above the lowest (kcal/mol) |
| --- | --- | --- |
| 1 | C1-C2-C4-C5 -83°; C2-C4-C5-C6 -75°; C4-C5-C6-C7 174°; C5-C6-C7-C8 -60°; C6-C7-C8-C9 -73° | 0.00 |
| 2 | C1-C2-C4-C5 -178°; C2-C4-C5-C6 -75°; C4-C5-C6-C7 173°; C5-C6-C7-C8 179°; C6-C7-C8-C9 86° | 0.36 |
| 3 | C1-C2-C4-C5 -172°; C2-C4-C5-C6 180°; C4-C5-C6-C7 167°; C5-C6-C7-C8 -77°; C6-C7-C8-C9 -82° | 0.80 |
| 4 | C1-C2-C4-C5 -84°; C2-C4-C5-C6 -60°; C4-C5-C6-C7 -55°; C5-C6-C7-C8 -176°; C6-C7-C8-C9 -85° | 1.27 |
| 5 | C1-C2-C4-C5 84°; C2-C4-C5-C6 176°; C4-C5-C6-C7 65°; C5-C6-C7-C8 175°; C6-C7-C8-C9 -88° | 1.32 |

CC(=O)C[SiH2]c1ccccc1

| conformer | shape | energy above the lowest (kcal/mol) |
| --- | --- | --- |
| 1 | C1-C2-C4-Si5 -101°; C2-C4-Si5-C6 48°; C4-Si5-C6-C7 -85° | 0.00 |
| 2 | C1-C2-C4-Si5 -100°; C2-C4-Si5-C6 51°; C4-Si5-C6-C7 -83° | 0.02 |
| 3 | C1-C2-C4-Si5 -91°; C2-C4-Si5-C6 -85°; C4-Si5-C6-C7 -146° | 0.59 |
| 4 | C1-C2-C4-Si5 89°; C2-C4-Si5-C6 80°; C4-Si5-C6-C7 158° | 0.61 |
| 5 | C1-C2-C4-Si5 83°; C2-C4-Si5-C6 67°; C4-Si5-C6-C7 178° | 0.78 |